Computed conformers (gas phase, atoms numbered as in the SMILES, hydrogens last, machine-learned potential, ±0.1 kcal/mol)

**CC(C)CC(=O)c1cccc(C=O)c1**

conformer: shape | relative energy (kcal/mol)
1: C1-C2-C4-C5 -168°; C2-C4-C5-O6 10°; C4-C5-C7-C8 175°; C10-C11-C12-O13 180° | 0.00
2: C1-C2-C4-C5 168°; C2-C4-C5-O6 -10°; C4-C5-C7-C8 5°; C10-C11-C12-O13 0° | 0.17
3: C1-C2-C4-C5 63°; C2-C4-C5-O6 -103°; C4-C5-C7-C8 -174°; C10-C11-C12-O13 180° | 0.24
4: C1-C2-C4-C5 175°; C2-C4-C5-O6 104°; C4-C5-C7-C8 -7°; C10-C11-C12-O13 1° | 0.53
5: C1-C2-C4-C5 58°; C2-C4-C5-O6 -105°; C4-C5-C7-C8 11°; C10-C11-C12-O13 0° | 0.54

**Nc1cnn(CSc2nnc3ncccc3n2)n1**

1: H19-N1-C2-C3 167°; N4-N5-C6-S7 -93°; N5-C6-S7-C8 -86°; C6-S7-C8-N9 -22° | 0.00
2: H19-N1-C2-C3 38°; N4-N5-C6-S7 -82°; N5-C6-S7-C8 88°; C6-S7-C8-N9 22° | 0.16
3: H19-N1-C2-C3 39°; N4-N5-C6-S7 -90°; N5-C6-S7-C8 -179°; C6-S7-C8-N9 -179° | 0.35
4: H19-N1-C2-C3 167°; N4-N5-C6-S7 -89°; N5-C6-S7-C8 180°; C6-S7-C8-N9 1° | 0.93

**CN[C@H]1[C@H]2SC[C@@H](C=O)[C@H]2N[C@H]1C(=O)[Si](C)(C)C**

1: C1-N2-C3-C4 69°; C6-C7-C8-O9 -4°; N11-C12-C13-O14 15°; C12-C13-Si15-C16 -121°; hydrogen bond N11-H···O14 2.07 Å | 0.00
2: C1-N2-C3-C4 69°; C6-C7-C8-O9 -126°; N11-C12-C13-O14 17°; C12-C13-Si15-C16 -129°; hydrogen bond N11-H···O14 2.13 Å | 0.50
3: C1-N2-C3-C4 68°; C6-C7-C8-O9 134°; N11-C12-C13-O14 20°; C12-C13-Si15-C16 0° | 2.19

**CN[C@H]1[C@@H]2SC[C@H](C=O)[C@H]2N[C@@H]1C(=O)[Si](C)(C)C**

1: C1-N2-C3-C4 66°; C6-C7-C8-O9 -4°; N11-C12-C13-O14 -4°; C12-C13-Si15-C16 -161°; hydrogen bond N11-H···O14 2.13 Å | 0.00
2: C1-N2-C3-C4 65°; C6-C7-C8-O9 -116°; N11-C12-C13-O14 -4°; C12-C13-Si15-C16 -41°; hydrogen bond N11-H···O14 2.17 Å | 0.43
3: C1-N2-C3-C4 -40°; C6-C7-C8-O9 -6°; N11-C12-C13-O14 -7°; C12-C13-Si15-C16 -155°; hydrogen bond N11-H···O14 2.14 Å | 1.43
4: C1-N2-C3-C4 171°; C6-C7-C8-O9 121°; N11-C12-C13-O14 -149°; C12-C13-Si15-C16 44° | 2.62
5: C1-N2-C3-C4 65°; C6-C7-C8-O9 -118°; N11-C12-C13-O14 4°; C12-C13-Si15-C16 0° | 2.68

**Fc1ccc(Oc2nn[nH]n2)c2c(Cc3ncccn3)ccnc12**

1: C4-C5-O6-C7 -49°; C5-O6-C7-N8 -32°; C12-C13-C14-C15 -67°; C13-C14-C15-N16 -20° | 0.00
2: C4-C5-O6-C7 59°; C5-O6-C7-N8 174°; C12-C13-C14-C15 76°; C13-C14-C15-N16 -7° | 0.03
3: C4-C5-O6-C7 -58°; C5-O6-C7-N8 0°; C12-C13-C14-C15 -74°; C13-C14-C15-N16 -171° | 0.05
4: C4-C5-O6-C7 81°; C5-O6-C7-N8 22°; C12-C13-C14-C15 -67°; C13-C14-C15-N16 161° | 0.80

**CC(C)(C)C/C=C/CC#N**

1: C1-C2-C5-C6 -61°; C2-C5-C6-C7 115°; C6-C7-C8-C9 0° | 0.00
2: C1-C2-C5-C6 179°; C2-C5-C6-C7 116°; C6-C7-C8-C9 -122° | 0.80
3: C1-C2-C5-C6 -62°; C2-C5-C6-C7 0°; C6-C7-C8-C9 0° | 3.86
4: C1-C2-C5-C6 -62°; C2-C5-C6-C7 -1°; C6-C7-C8-C9 -121° | 4.34